Conformers, computed (isolated molecules, atoms numbered as in the SMILES, hydrogens last, ±0.1 kcal/mol)

**O=C(/C=C/[C@H](O)CF)c1ccccc1**

conformer	shape	relative energy (kcal/mol)
1	O1-C2-C3-C4 -9°; C3-C4-C5-O6 3°; C4-C5-O6-H18 -174°; C4-C5-C7-F8 -179°; O1-C2-C9-C10 163°	0.00
2	O1-C2-C3-C4 3°; C3-C4-C5-O6 2°; C4-C5-O6-H18 -175°; C4-C5-C7-F8 -178°; O1-C2-C9-C10 8°	0.05
3	O1-C2-C3-C4 -9°; C3-C4-C5-O6 -5°; C4-C5-O6-H18 -72°; C4-C5-C7-F8 66°; O1-C2-C9-C10 -17°	1.21
4	O1-C2-C3-C4 -150°; C3-C4-C5-O6 7°; C4-C5-O6-H18 -174°; C4-C5-C7-F8 -178°; O1-C2-C9-C10 -147°	1.55
5	O1-C2-C3-C4 149°; C3-C4-C5-O6 -137°; C4-C5-O6-H18 -170°; C4-C5-C7-F8 176°; O1-C2-C9-C10 150°	1.74

**O=C(/C=C\[C@H](O)CF)c1ccccc1**

conformer	shape	relative energy (kcal/mol)
1	O1-C2-C3-C4 27°; C3-C4-C5-O6 -75°; C4-C5-O6-H18 69°; C4-C5-C7-F8 -57°; O1-C2-C9-C10 15°; hydrogen bond O6-H···O1 1.95 Å	0.00
2	O1-C2-C3-C4 -25°; C3-C4-C5-O6 -152°; C4-C5-O6-H18 -171°; C4-C5-C7-F8 173°; O1-C2-C9-C10 165°	0.32
3	O1-C2-C3-C4 27°; C3-C4-C5-O6 -78°; C4-C5-O6-H18 68°; C4-C5-C7-F8 53°; O1-C2-C9-C10 -166°; hydrogen bond O6-H···O1 2.00 Å	0.91
4	O1-C2-C3-C4 -22°; C3-C4-C5-O6 -147°; C4-C5-O6-H18 -77°; C4-C5-C7-F8 64°; O1-C2-C9-C10 -16°	1.01

**COc1ccc(C[C@H](C=O)c2ccccc2)cc1**

conformer	shape	relative energy (kcal/mol)
1	C1-O2-C3-C4 0°; C5-C6-C7-C8 -91°; C6-C7-C8-C9 -173°; C7-C8-C9-O10 -5°; C7-C8-C11-C12 -104°	0.00
2	C1-O2-C3-C4 1°; C5-C6-C7-C8 85°; C6-C7-C8-C9 -174°; C7-C8-C9-O10 -2°; C7-C8-C11-C12 75°	0.10
3	C1-O2-C3-C4 179°; C5-C6-C7-C8 -86°; C6-C7-C8-C9 -74°; C7-C8-C9-O10 -18°; C7-C8-C11-C12 65°	0.71
4	C1-O2-C3-C4 0°; C5-C6-C7-C8 -88°; C6-C7-C8-C9 -75°; C7-C8-C9-O10 -17°; C7-C8-C11-C12 -114°	0.91
5	C1-O2-C3-C4 -179°; C5-C6-C7-C8 -94°; C6-C7-C8-C9 -175°; C7-C8-C9-O10 98°; C7-C8-C11-C12 61°	1.52

**c1cncc(C[C@H]2C[C@H]3CCCC[C@H]3N2)c1**

conformer	shape	relative energy (kcal/mol)
1	C4-C5-C6-C7 -85°; C5-C6-C7-C8 -62°; C8 on C9 equatorial; N15 on C14 axial	0.00
2	C4-C5-C6-C7 -107°; C5-C6-C7-C8 67°; C8 on C9 equatorial; N15 on C14 axial	0.94
3	C4-C5-C6-C7 -89°; C5-C6-C7-C8 -178°	1.97
4	C4-C5-C6-C7 2°; C5-C6-C7-C8 175°; C8 on C9 equatorial; N15 on C14 axial	2.44
5	C4-C5-C6-C7 -87°; C5-C6-C7-C8 -63°	3.07